Reaction enthalpies from bond strengths, calculated (gas phase, 298.15 K, bond dissociation enthalpies in kcal/mol, ±0.7 kcal/mol):

O=C1NC(c2ccco2)C1c1ccncc1 + CCl -> C + O=C1NC(c2ccc(Cl)o2)C1c1ccncc1
Broken: H-C in O=C1NC(c2ccco2)C1c1ccncc1 120.2, C-Cl in CCl 83.6
Formed: H-C in C 104.7, C-Cl in O=C1NC(c2ccc(Cl)o2)C1c1ccncc1 101.4
ΔH = 203.8 - 206.1 = -2.3 kcal/mol